Reaction thermochemistry, computed (isolated molecules, 298.15 K, from a machine-learned potential, ±0.7 kcal/mol)

{"reaction": "NCCC=CCC(F)(F)F + chlorine, ClCl = NCC(Cl)C=CCC(F)(F)F + hydrogen chloride, Cl", "type": "chlorination of a saturated carbon", "heat_of_reaction_kcal_per_mol": -30.5, "delta_g_kcal_per_mol": -29.9}
{"reaction": "NCCC=CCC(F)(F)F + hydrogen bromide, Br = NCCCC(Br)CC(F)(F)F", "type": "addition of hydrogen bromide to the C=C bond", "heat_of_reaction_kcal_per_mol": -14.5, "delta_g_kcal_per_mol": -3.0}
{"reaction": "NCCC=CCC(F)(F)F + water, O = NCCC(O)CCC(F)(F)F", "type": "addition of water to the C=C bond", "heat_of_reaction_kcal_per_mol": -10.5, "delta_g_kcal_per_mol": 1.9}
{"reaction": "NCCC=CCC(F)(F)F + hydrogen bromide, Br = NCCC(Br)CCC(F)(F)F", "type": "addition of hydrogen bromide to the C=C bond", "heat_of_reaction_kcal_per_mol": -17.2, "delta_g_kcal_per_mol": -6.1}
{"reaction": "NCCC=CCC(F)(F)F + hydrogen chloride, Cl = NCCC(Cl)CCC(F)(F)F", "type": "addition of hydrogen chloride to the C=C bond", "heat_of_reaction_kcal_per_mol": -15.4, "delta_g_kcal_per_mol": -4.4}
{"reaction": "NCCC=CCC(F)(F)F + bromine, BrBr = NCCC(Br)C(Br)CC(F)(F)F", "type": "addition of bromine to the C=C bond", "heat_of_reaction_kcal_per_mol": -26.3, "delta_g_kcal_per_mol": -14.0}
{"reaction": "NCCC=CCC(F)(F)F + 1,3-butadiene, C=CC=C = NCCC1CC=CCC1CC(F)(F)F", "type": "Diels-Alder reaction with 1,3-butadiene", "heat_of_reaction_kcal_per_mol": -37.3, "delta_g_kcal_per_mol": -21.6}
{"reaction": "NCCC=CCC(F)(F)F + methane, C = CC=CCC(F)(F)F + ethylamine, CCN", "type": "exchange of groups with methane", "heat_of_reaction_kcal_per_mol": 3.3, "delta_g_kcal_per_mol": 0.7}
{"reaction": "CSC1CCC(CCO)C1=O + chlorine, ClCl = O=C1C(CCO)CCC1SCCl + hydrogen chloride, Cl", "type": "chlorination of a saturated carbon", "heat_of_reaction_kcal_per_mol": -25.8, "delta_g_kcal_per_mol": -26.1}
{"reaction": "CSC1CCC(CCO)C1=O + chlorine, ClCl = CSC1(Cl)CCC(CCO)C1=O + hydrogen chloride, Cl", "type": "chlorination of a saturated carbon", "heat_of_reaction_kcal_per_mol": -30.1, "delta_g_kcal_per_mol": -29.5}
{"reaction": "CSC1CCC(CCO)C1=O + methylamine, CN = CN=C1C(CCO)CCC1SC + water, O", "type": "imine formation with methylamine", "heat_of_reaction_kcal_per_mol": -1.6, "delta_g_kcal_per_mol": -0.1}
{"reaction": "CSC1CCC(CCO)C1=O + hydrogen peroxide, OO = CS(=O)C1CCC(CCO)C1=O + water, O", "type": "oxidation of the sulfur atom with hydrogen peroxide", "heat_of_reaction_kcal_per_mol": -52.6, "delta_g_kcal_per_mol": -49.9}
{"reaction": "CSC1CCC(CCO)C1=O + water, O = CSC1CCC(CCO)C1(O)O", "type": "hydration of the carbonyl group", "heat_of_reaction_kcal_per_mol": -7.8, "delta_g_kcal_per_mol": 5.0}
{"reaction": "CSC1CCC(CCO)C1=O = CSC1CCC(CC=O)C1=O + hydrogen, [H][H]", "type": "loss of hydrogen from the alcohol", "heat_of_reaction_kcal_per_mol": 17.1, "delta_g_kcal_per_mol": 7.6}
{"reaction": "CSC1CCC(CCO)C1=O + methane, C = CCC1CCC(SC)C1=O + methanol, CO", "type": "exchange of groups with methane", "heat_of_reaction_kcal_per_mol": 6.3, "delta_g_kcal_per_mol": 3.2}
{"reaction": "CSC1CCC(CCO)C1=O + methane, C = ethanol, CCO + CSC1CCC(C)C1=O", "type": "exchange of groups with methane", "heat_of_reaction_kcal_per_mol": 3.4, "delta_g_kcal_per_mol": 0.0}